Effects of one substituent (computed, gas phase, 298.15 K, ±3 kJ/mol)

**Bond dissociation enthalpy**

substituent	molecule	product	bond dissociation enthalpy (kJ/mol)
formyl	C=Cc1cccc(CCC=O)c1	C=Cc1cccc([CH]CC=O)c1 + [H]	371
ethyl	C=Cc1cccc(CCCC)c1	C=Cc1cccc([CH]CCC)c1 + [H]	369
dimethylamino	C=Cc1cccc(CCN(C)C)c1	C=Cc1cccc([CH]CN(C)C)c1 + [H]	367
phenyl	C=Cc1cccc(CCc2ccccc2)c1	C=Cc1cccc([CH]Cc2ccccc2)c1 + [H]	375
ethynyl	C#CCCc1cccc(C=C)c1	C#CC[CH]c1cccc(C=C)c1 + [H]	375

substituent	molecule	product	bond dissociation enthalpy (kJ/mol)
vinyl	C=Cc1ccc2cccc(C(C)C)c2c1	C=Cc1ccc2[c]ccc(C(C)C)c2c1 + [H]	474
hydroxymethyl	CC(C)c1cccc2ccc(CO)cc12	CC(C)c1cc[c]c2ccc(CO)cc12 + [H]	473
carbamoyl	CC(C)c1cccc2ccc(C(N)=O)cc12	CC(C)c1cc[c]c2ccc(C(N)=O)cc12 + [H]	474
trifluoromethyl	CC(C)c1cccc2ccc(C(F)(F)F)cc12	CC(C)c1cc[c]c2ccc(C(F)(F)F)cc12 + [H]	475
acetyl	CC(=O)c1ccc2cccc(C(C)C)c2c1	CC(=O)c1ccc2[c]ccc(C(C)C)c2c1 + [H]	475

**Deprotonation enthalpy**

substituent	molecule	product	deprotonation enthalpy (kJ/mol)
phenyl	CC(=O)CNS(=O)(=O)Cc1ccccc1	CC(=O)C[N-]S(=O)(=O)Cc1ccccc1	1419
benzyl	CC(=O)CNS(=O)(=O)CCc1ccccc1	CC(=O)C[N-]S(=O)(=O)CCc1ccccc1	1422
acetoxy	CC(=O)CNS(=O)(=O)COC(C)=O	CC(=O)C[N-]S(=O)(=O)COC(C)=O	1411
nitro	CC(=O)CNS(=O)(=O)C[N+](=O)[O-]	CC(=O)C[N-]S(=O)(=O)C[N+](=O)[O-]	1390
hydroxy	CC(=O)CNS(=O)(=O)CO	CC(=O)C[N-]S(=O)(=O)CO	1417